## Electron affinities of radicals, computed (isolated molecules, 298.15 K, machine-learned potential, ±0.5 kcal/mol)

radical                 anion                    electron affinity (kcal/mol)
O=P(O)(O)c1ccc([S])cc1  O=P(O)(O)c1ccc([S-])cc1  66.6
[O]P(=O)(O)c1ccc(S)cc1  O=P([O-])(O)c1ccc(S)cc1  102.4